Conformers, calculated (gas phase, atoms numbered as in the SMILES, hydrogens last, ±0.4 kJ/mol)

COCNS(=O)(=O)c1cccc(C=O)c1

conformer: shape, ΔE (kJ/mol)
- 1: C1-O2-C3-N4 -180°; O2-C3-N4-S5 77°; C3-N4-S5-O6 42°; N4-S5-C8-C9 -86°; C11-C12-C13-O14 1°, 0.0
- 2: C1-O2-C3-N4 172°; O2-C3-N4-S5 -80°; C3-N4-S5-O6 -174°; N4-S5-C8-C9 95°; C11-C12-C13-O14 -176°, 0.5
- 3: C1-O2-C3-N4 69°; O2-C3-N4-S5 -122°; C3-N4-S5-O6 37°; N4-S5-C8-C9 89°; C11-C12-C13-O14 -2°, 1.4
- 4: C1-O2-C3-N4 -70°; O2-C3-N4-S5 123°; C3-N4-S5-O6 23°; N4-S5-C8-C9 -78°; C11-C12-C13-O14 2°, 2.2
- 5: C1-O2-C3-N4 -180°; O2-C3-N4-S5 77°; C3-N4-S5-O6 44°; N4-S5-C8-C9 101°; C11-C12-C13-O14 -178°, 2.4

CSc1cc(C(C)(C)C)n[nH]1

- 1: C1-S2-C3-C4 -88°; C4-C5-C6-C7 -18°, 0.0
- 2: C1-S2-C3-C4 85°; C4-C5-C6-C7 -62°, 0.1
- 3: C1-S2-C3-C4 -1°; C4-C5-C6-C7 0°, 4.2

CC(=O)N[C@H]1CO[C@H](COC[C@@H](O)c2nsc(O)n2)[C@H]1S

- 1: C1-C2-N4-C5 -171°; C2-N4-C5-C6 -58°; O7-C8-C9-O10 -178°; C8-C9-O10-C11 -130°; C9-O10-C11-C12 82°; hydrogen bond O13-H···N19 2.04 Å; hydrogen bond O18-H···O3 1.69 Å, 0.0
- 2: C1-C2-N4-C5 179°; C2-N4-C5-C6 -59°; O7-C8-C9-O10 -71°; C8-C9-O10-C11 84°; C9-O10-C11-C12 -145°; hydrogen bond O13-H···N15 2.06 Å, 27.9
- 3: C1-C2-N4-C5 178°; C2-N4-C5-C6 77°; O7-C8-C9-O10 -78°; C8-C9-O10-C11 -175°; C9-O10-C11-C12 163°; hydrogen bond O13-H···N15 2.21 Å, 30.3

CC(=O)N[C@H]1CO[C@H](COC[C@@H](O)c2nsc(O)n2)[C@@H]1S

- 1: C1-C2-N4-C5 175°; C2-N4-C5-C6 133°; O7-C8-C9-O10 177°; C8-C9-O10-C11 -168°; C9-O10-C11-C12 -65°; hydrogen bond O13-H···N15 2.10 Å; hydrogen bond O18-H···O3 1.66 Å, 0.0
- 2: C1-C2-N4-C5 -179°; C2-N4-C5-C6 173°; O7-C8-C9-O10 79°; C8-C9-O10-C11 -74°; C9-O10-C11-C12 -175°; hydrogen bond O13-H···N15 2.17 Å, 43.9
- 3: C1-C2-N4-C5 178°; C2-N4-C5-C6 172°; O7-C8-C9-O10 69°; C8-C9-O10-C11 -175°; C9-O10-C11-C12 -90°; hydrogen bond O13-H···N19 2.25 Å, 47.2

CS/C=C(\C(F)F)C1CC1

- 1: C1-S2-C3-C4 150°; C3-C4-C5-F6 -139°; C3-C4-C8-C9 -24°, 0.0
- 2: C1-S2-C3-C4 152°; C3-C4-C5-F6 -134°; C3-C4-C8-C9 24°, 1.4
- 3: C1-S2-C3-C4 178°; C3-C4-C5-F6 -4°; C3-C4-C8-C9 100°, 8.1

N#CCC(=O)/C=C/c1ccncc1

- 1: C2-C3-C4-O5 -155°; C3-C4-C6-C7 177°; C6-C7-C8-C9 177°, 0.0
- 2: C2-C3-C4-O5 121°; C3-C4-C6-C7 -1°; C6-C7-C8-C9 -168°, 1.5
- 3: C2-C3-C4-O5 -2°; C3-C4-C6-C7 1°; C6-C7-C8-C9 177°, 6.2